Electron affinities of radicals (computed, gas phase, 298.15 K, machine-learned potential, ±2 kJ/mol)

radical	anion	electron affinity (kJ/mol)
C=C[C](OC#N)C(=O)OC	C=C[C-](OC#N)C(=O)OC	234
[CH2]C(=O)OC(C=C)OC#N	C=CC(OC#N)OC([CH2-])=O	256